## Computed vibrations (isolated molecules, harmonic)

### O=Cc1cccc(C(=O)NC[N+](=O)[O-])c1, C9H8N2O4

Vibrational wavenumbers, cm⁻¹: 28, 41, 46, 73, 107, 116, 150, 226, 244, 306, 322, 344, 424, 444, 451, 490, 524, 558, 574, 657, 681, 690, 715, 764, 807, 830, 898, 930, 939, 958, 1014, 1016, 1023, 1061, 1101, 1116, 1181, 1186, 1233, 1287, 1309, 1326, 1350, 1363, 1409, 1416, 1466, 1473, 1512, 1551, 1634, 1637, 1652, 1757, 1761, 2943, 3126, 3178, 3192, 3201, 3204, 3217, 3642
Zero-point energy: 442 kJ/mol
Entropy at 298.15 K (vibrations below 60 cm^-1 counted as 60): 487.9 J/(mol K)
Rotational constants (GHz): 1.203, 0.300, 0.261

### C#CCOC(=O)c1cccc(C(=O)O)c1, C11H8O4

Vibrational wavenumbers, cm⁻¹: 26, 52, 61, 66, 104, 142, 160, 210, 228, 293, 313, 336, 364, 422, 430, 462, 514, 568, 599, 642, 647, 683, 689, 690, 744, 796, 799, 847, 907, 957, 978, 995, 1017, 1018, 1020, 1030, 1097, 1115, 1158, 1181, 1210, 1267, 1302, 1330, 1348, 1396, 1412, 1462, 1501, 1525, 1641, 1652, 1780, 1801, 2192, 3073, 3118, 3198, 3211, 3218, 3237, 3464, 3781
Zero-point energy: 440 kJ/mol
Entropy at 298.15 K (vibrations below 60 cm^-1 counted as 60): 493.0 J/(mol K)
Rotational constants (GHz): 0.915, 0.349, 0.253

### C#CCOC(=O)c1cccc(C(C)(C)C)c1, C14H16O2

Vibrational wavenumbers, cm⁻¹: 22, 39, 66, 68, 108, 130, 136, 203, 233, 234, 256, 276, 304, 315, 321, 334, 349, 364, 388, 438, 448, 476, 535, 571, 578, 646, 673, 685, 712, 744, 769, 831, 844, 909, 939, 948, 954, 956, 963, 994, 1005, 1017, 1020, 1036, 1049, 1055, 1114, 1137, 1160, 1193, 1245, 1246, 1267, 1284, 1321, 1325, 1349, 1401, 1402, 1407, 1431, 1469, 1488, 1490, 1494, 1501, 1508, 1514, 1522, 1529, 1631, 1654, 1776, 2191, 3029, 3030, 3034, 3072, 3105, 3106, 3111, 3112, 3115, 3116, 3116, 3179, 3198, 3223, 3223, 3464
Zero-point energy: 695 kJ/mol
Entropy at 298.15 K (vibrations below 60 cm^-1 counted as 60): 531.6 J/(mol K)
Rotational constants (GHz): 1.405, 0.227, 0.204

### C#CCOC(=O)c1cccc(C=O)c1, C11H8O3

Vibrational wavenumbers, cm⁻¹: 24, 65, 71, 88, 123, 149, 208, 230, 235, 294, 305, 313, 424, 427, 468, 492, 566, 647, 656, 689, 692, 706, 762, 824, 835, 916, 940, 969, 994, 1016, 1016, 1020, 1026, 1035, 1106, 1138, 1182, 1218, 1267, 1315, 1321, 1350, 1407, 1411, 1477, 1501, 1520, 1633, 1656, 1758, 1780, 2191, 2940, 3074, 3120, 3188, 3195, 3209, 3221, 3463
Zero-point energy: 424 kJ/mol
Entropy at 298.15 K (vibrations below 60 cm^-1 counted as 60): 473.3 J/(mol K)
Rotational constants (GHz): 2.147, 0.294, 0.259

### C#CCOC(=O)c1cccc(CN)c1, C11H11NO2

Vibrational wavenumbers, cm⁻¹: 21, 36, 66, 72, 105, 151, 172, 202, 250, 274, 293, 308, 314, 414, 432, 460, 497, 568, 600, 645, 679, 686, 702, 762, 797, 830, 853, 906, 936, 959, 995, 998, 1010, 1018, 1020, 1036, 1080, 1113, 1140, 1179, 1186, 1228, 1267, 1291, 1313, 1339, 1349, 1407, 1421, 1483, 1502, 1512, 1524, 1634, 1656, 1663, 1775, 2191, 3002, 3059, 3073, 3117, 3189, 3191, 3206, 3222, 3464, 3504, 3593
Zero-point energy: 520 kJ/mol
Entropy at 298.15 K (vibrations below 60 cm^-1 counted as 60): 488.4 J/(mol K)
Rotational constants (GHz): 2.050, 0.288, 0.256

### C#CCOC(=O)c1cccc(Cl)c1, C10H7ClO2

Vibrational wavenumbers, cm⁻¹: 28, 65, 66, 101, 158, 184, 211, 263, 313, 317, 338, 402, 434, 463, 506, 563, 647, 666, 687, 688, 760, 763, 825, 888, 924, 947, 995, 1006, 1016, 1020, 1028, 1100, 1114, 1163, 1181, 1267, 1285, 1322, 1335, 1408, 1452, 1501, 1514, 1624, 1644, 1781, 2191, 3073, 3118, 3198, 3214, 3220, 3229, 3464
Zero-point energy: 375 kJ/mol
Entropy at 298.15 K (vibrations below 60 cm^-1 counted as 60): 459.6 J/(mol K)
Rotational constants (GHz): 1.082, 0.385, 0.285